**Conformers, computed (gas phase, atoms numbered as in the SMILES, hydrogens last, from a machine-learned potential, ±0.4 kJ/mol)**

**FC(F)c1cccc2ncnc(/C=C\c3csnn3)c12**

conformer	shape	energy above the lowest (kJ/mol)
1	F1-C2-C4-C5 -127°; N11-C12-C13-C14 -112°; C13-C14-C15-C16 37°	0.0
2	F1-C2-C4-C5 -9°; N11-C12-C13-C14 -110°; C13-C14-C15-C16 35°	0.0
3	F1-C2-C4-C5 -102°; N11-C12-C13-C14 -62°; C13-C14-C15-C16 155°	1.4
4	F1-C2-C4-C5 -107°; N11-C12-C13-C14 -71°; C13-C14-C15-C16 6°	2.5
5	F1-C2-C4-C5 -118°; N11-C12-C13-C14 -95°; C13-C14-C15-C16 177°	3.4

**N#CCSC(=O)CCCO**

conformer	shape	energy above the lowest (kJ/mol)
1	C2-C3-S4-C5 -76°; C3-S4-C5-O6 -5°; S4-C5-C7-C8 -95°; C5-C7-C8-C9 -51°; C7-C8-C9-O10 -50°; hydrogen bond O10-H···O6 2.24 Å	0.0
2	C2-C3-S4-C5 80°; C3-S4-C5-O6 3°; S4-C5-C7-C8 -154°; C5-C7-C8-C9 77°; C7-C8-C9-O10 -52°	1.8
3	C2-C3-S4-C5 178°; C3-S4-C5-O6 3°; S4-C5-C7-C8 -159°; C5-C7-C8-C9 69°; C7-C8-C9-O10 59°	5.1
4	C2-C3-S4-C5 -179°; C3-S4-C5-O6 -1°; S4-C5-C7-C8 -113°; C5-C7-C8-C9 -176°; C7-C8-C9-O10 -59°	7.4

**C=C[C@H]1CCC[C@H]([N+](=O)[O-])N1**

conformer	shape	energy above the lowest (kJ/mol)
1	C1-C2-C3-C4 121°; C6-C7-N8-O9 42°; C2 on C3 equatorial; N8 on C7 axial	0.0
2	C1-C2-C3-C4 7°; C6-C7-N8-O9 37°; C2 on C3 equatorial; N8 on C7 axial	7.4
3	C1-C2-C3-C4 -143°; C6-C7-N8-O9 -86°; C2 on C3 axial; N8 on C7 equatorial	23.0
4	C1-C2-C3-C4 14°; C6-C7-N8-O9 -84°; C2 on C3 axial; N8 on C7 equatorial	24.4
5	C1-C2-C3-C4 120°; C6-C7-N8-O9 -166°; C2 on C3 axial; N8 on C7 equatorial	25.0

**C=C[C@H]1CCC[C@@H]([N+](=O)[O-])N1**

conformer	shape	energy above the lowest (kJ/mol)
1	C1-C2-C3-C4 119°; C6-C7-N8-O9 -17°; C2 on C3 equatorial; N8 on C7 equatorial	0.0
2	C1-C2-C3-C4 -111°; C6-C7-N8-O9 164°; C2 on C3 equatorial; N8 on C7 equatorial	1.1
3	C1-C2-C3-C4 4°; C6-C7-N8-O9 85°; C2 on C3 equatorial; N8 on C7 equatorial	3.7
4	C1-C2-C3-C4 112°; C6-C7-N8-O9 85°; C2 on C3 equatorial; N8 on C7 equatorial	7.0
5	C1-C2-C3-C4 9°; C6-C7-N8-O9 166°; C2 on C3 equatorial; N8 on C7 equatorial	7.2

**COC(=O)c1ccc(OC(C)=O)s1**

conformer	shape	energy above the lowest (kJ/mol)
1	C1-O2-C3-O4 0°; O2-C3-C5-C6 0°; C7-C8-O9-C10 180°; C8-O9-C10-C11 180°	0.0
2	C1-O2-C3-O4 0°; O2-C3-C5-C6 180°; C7-C8-O9-C10 1°; C8-O9-C10-C11 180°	4.5
3	C1-O2-C3-O4 0°; O2-C3-C5-C6 179°; C7-C8-O9-C10 -32°; C8-O9-C10-C11 -179°	4.7
4	C1-O2-C3-O4 0°; O2-C3-C5-C6 0°; C7-C8-O9-C10 1°; C8-O9-C10-C11 -179°	4.8
5	C1-O2-C3-O4 0°; O2-C3-C5-C6 0°; C7-C8-O9-C10 -96°; C8-O9-C10-C11 180°	6.1

**CC(C)(C)NN[C@]12CCCCCC[C@H]1CCN(C=O)C[C@H]2S**

conformer	shape	energy above the lowest (kJ/mol)
1	C1-C2-N5-N6 -52°; C2-N5-N6-C7 -156°; N5-N6-C7-C8 -166°; C16-N17-C18-O19 1°; C20-C21-S22-H55 -80°	0.0
2	C1-C2-N5-N6 -68°; C2-N5-N6-C7 151°; N5-N6-C7-C8 -69°; C16-N17-C18-O19 3°; C20-C21-S22-H55 -139°	1.9
3	C1-C2-N5-N6 173°; C2-N5-N6-C7 167°; N5-N6-C7-C8 65°; C16-N17-C18-O19 4°; C20-C21-S22-H55 -140°	6.4
4	C1-C2-N5-N6 67°; C2-N5-N6-C7 -151°; N5-N6-C7-C8 -56°; C16-N17-C18-O19 -174°; C20-C21-S22-H55 -177°	17.4
5	C1-C2-N5-N6 176°; C2-N5-N6-C7 144°; N5-N6-C7-C8 -172°; C16-N17-C18-O19 5°; C20-C21-S22-H55 -147°	20.1